**Calculated proton affinities (gas phase, 298.15 K, from a machine-learned potential, ±2 kJ/mol)**

**CC(C)(C)C1CCN(C(C)(C)C)CC1**

ion formed: atom; proton affinity (kJ/mol)
- CC(C)(C)C1CC[NH+](C(C)(C)C)CC1: N; 1003

**CC(=O)NCC(=O)c1cccc(S)c1**

- CC(=[OH+])NCC(=O)c1cccc(S)c1: O; 909
- CC(=O)NCC(=O)c1cccc([SH2+])c1: S; 805

**C#Cc1cncc(NC(C)=O)c1**

- C#Cc1c[nH+]cc(NC(C)=O)c1: N; 943
- C#Cc1cncc(NC(C)=[OH+])c1: O; 862

**CC1c2c(c[nH]c2O)CCC1(C=NO)C(F)(F)F**

- CC1c2c(c[nH]c2O)CCC1(C=N[OH2+])C(F)(F)F: O; 788

**C=C(C)NC(N)=O**

- C=C(C)NC(N)=[OH+]: O; 894

**O=[N+]([O-])c1cccc(NCC2CC2)c1**

- O=[N+]([O-])c1cccc([NH2+]CC2CC2)c1: N; 891

**CC(=O)OCNc1cccc(O)c1**

- CC(=O)OC[NH2+]c1cccc(O)c1: N; 907
- CC(=[OH+])OCNc1cccc(O)c1: O; 862
- CC(=O)OCNc1cccc([OH2+])c1: O; 771

**N#Cc1cc2ccc(C(F)(F)F)cc2o1**

- [NH+]#Cc1cc2ccc(C(F)(F)F)cc2o1: N; 778

**Nc1cccc(C(=O)NCCc2ccccc2)c1**

- Nc1cccc(C(=[OH+])NCCc2ccccc2)c1: O; 939
- [NH3+]c1cccc(C(=O)NCCc2ccccc2)c1: N; 884

**O=Cc1cccc(CC[N+](=O)[O-])c1**

- O=[N+]([O-])CCc1cccc(C=[OH+])c1: O; 836

**NCc1cc(O)[nH]n1**

- NCc1cc(O)[nH][nH+]1: N; 951
- [NH3+]Cc1cc(O)[nH]n1: N; 950
- NCc1cc([OH2+])[nH]n1: O; 696

**CC(=O)c1ccc2c(C(C)(C)C)c[nH]c2c1**

- CC(=[OH+])c1ccc2c(C(C)(C)C)c[nH]c2c1: O; 912